**Reaction enthalpies from bond strengths (calculated, gas phase, 298.15 K, bond dissociation enthalpies in kcal/mol, machine-learned potential, ±0.6 kcal/mol)**

CSN1CCN(NC(C)=O)CC1 + S (hydrogen sulfide) -> CS (methanethiol) + CSN1CCN(NC=O)CC1
Broken: C-C in CSN1CCN(NC(C)=O)CC1 86.8, S-H in S (hydrogen sulfide) 90.9
Formed: C-S in CS (methanethiol) 74.4, C-H in CSN1CCN(NC=O)CC1 92.7
ΔH = 177.7 - 167.1 = 10.6 kcal/mol

CSN1CCN(OC(C)=O)CC1 + C (methane) -> CSN1CCN(C)CC1 + CC(=O)O (acetic acid)
Broken: N-O in CSN1CCN(OC(C)=O)CC1 53.9, C-H in C (methane) 104.7
Formed: N-C in CSN1CCN(C)CC1 79.9, O-H in CC(=O)O (acetic acid) 109.3
ΔH = 158.6 - 189.2 = -30.6 kcal/mol

CSN1CCN(S)CC1 + Cl (hydrogen chloride) -> CSN1CCN(S)CC1Cl + [H][H] (hydrogen)
Broken: C-H in CSN1CCN(S)CC1 93.8, Cl-H in Cl (hydrogen chloride) 103.0
Formed: C-Cl in CSN1CCN(S)CC1Cl 78.1, H-H in [H][H] (hydrogen) 104.1
ΔH = 196.8 - 182.2 = 14.6 kcal/mol

ClN1CCN(Cl)CC1 + Cl (hydrogen chloride) -> ClCl (chlorine) + ClN1CCNCC1
Broken: Cl-N in ClN1CCN(Cl)CC1 57.8, Cl-H in Cl (hydrogen chloride) 103.0
Formed: Cl-Cl in ClCl (chlorine) 57.8, N-H in ClN1CCNCC1 95.5
ΔH = 160.8 - 153.3 = 7.5 kcal/mol

ClN1CCN(c2ccccc2)CC1 + F (hydrogen fluoride) -> FN1CCN(Cl)CC1 + c1ccccc1 (benzene)
Broken: N-C in ClN1CCN(c2ccccc2)CC1 96.0, F-H in F (hydrogen fluoride) 136.3
Formed: N-F in FN1CCN(Cl)CC1 71.2, C-H in c1ccccc1 (benzene) 112.6
ΔH = 232.3 - 183.8 = 48.5 kcal/mol

FC(F)(F)N1CCN(S)CC1 + OO (hydrogen peroxide) -> ON1CCN(S)CC1 + OC(F)(F)F
Broken: N-C in FC(F)(F)N1CCN(S)CC1 97.4, O-O in OO (hydrogen peroxide) 50.1
Formed: N-O in ON1CCN(S)CC1 63.5, C-O in OC(F)(F)F 114.6
ΔH = 147.5 - 178.1 = -30.6 kcal/mol